# Computed vibrations of O[C@@H]1CSC[C@@H]2OCC[C@@H]12, C7H12O2S (isolated molecules, harmonic)

Harmonic vibrations (cm^-1): 79, 130, 170, 220, 244, 274, 306, 340, 354, 430, 477, 528, 588, 676, 747, 790, 844, 858, 869, 948, 971, 1008, 1013, 1051, 1073, 1098, 1114, 1129, 1165, 1170, 1197, 1224, 1235, 1249, 1252, 1274, 1300, 1322, 1361, 1364, 1374, 1392, 1420, 1451, 1476, 1480, 1503, 1537, 2976, 3006, 3022, 3044, 3049, 3057, 3060, 3092, 3102, 3125, 3136, 3838
Zero-point energy: 494.0 kJ/mol
Entropy at 298.15 K (vibrations below 60 cm^-1 counted as 60): 396.0 J/(mol K)
Rotational constants (GHz): 1.597, 1.080, 0.679